**Calculated reaction enthalpies from bond strengths (isolated molecules, 298.15 K, bond dissociation enthalpies in kJ/mol, machine-learned potential, ±2 kJ/mol)**

CN(C)CNC(=O)C(N)C(=O)O + Br (hydrogen bromide) -> NC(C(=O)O)C(=O)NCBr + CNC (dimethylamine); broken C-N in CN(C)CNC(=O)C(N)C(=O)O 319, Br-H in Br (hydrogen bromide) 365; formed C-Br in NC(C(=O)O)C(=O)NCBr 264, N-H in CNC (dimethylamine) 393; ΔH 684 - 657 = 27 kJ/mol

CN(C)CNC(=O)C(N)O + C (methane) -> CN (methylamine) + CN(C)CNC(=O)CO; broken N-C in CN(C)CNC(=O)C(N)O 335, C-H in C (methane) 438; formed N-C in CN (methylamine) 352, C-H in CN(C)CNC(=O)CO 355; ΔH 773 - 707 = 66 kJ/mol

CN(C)CNC(=O)C(N)c1cccs1 + CCl (chloromethane) -> Cc1cccs1 (2-methylthiophene) + CN(C)CNC(=O)C(N)Cl; broken C-C in CN(C)CNC(=O)C(N)c1cccs1 383, C-Cl in CCl (chloromethane) 350; formed C-C in Cc1cccs1 (2-methylthiophene) 453, C-Cl in CN(C)CNC(=O)C(N)Cl 292; ΔH 733 - 745 = -12 kJ/mol

CNC(=O)C(N)C(=O)O + [H][H] (hydrogen) -> CNC(=O)CN + O=CO (formic acid); broken C-C in CNC(=O)C(N)C(=O)O 333, H-H in [H][H] (hydrogen) 435; formed C-H in CNC(=O)CN 349, C-H in O=CO (formic acid) 412; ΔH 768 - 761 = 7 kJ/mol